## Reaction energies, calculated (isolated molecules, 298.15 K, ±3 kJ/mol)

reaction	reaction enthalpy (kJ/mol)	ΔG (kJ/mol)	log10 K
N#COC(=O)CC(=O)O + methane (C) ⇌ CCC(=O)OC#N + formic acid (O=CO)	14.8	6.4	-1.1
N#COC(=O)CC(=O)O + water (O) ⇌ N#CO + malonic acid (O=C(O)CC(=O)O)	-28.3	-29.8	5.2
N#COC(=O)CC(=O)O + water (O) ⇌ NC(=O)OC(=O)CC(=O)O	-169.4	-121.0	21.2
N#COC(=O)CC(=O)O + methanol (CO) ⇌ COC(=O)CC(=O)OC#N + water (O)	-23.8	-18.4	3.2
O=C(O)CC(=O)OF + methane (C) ⇌ CCC(=O)OF + formic acid (O=CO)	17.8	9.4	-1.7
O=C(O)CC(=O)OF + chlorine (ClCl) ⇌ O=C(O)C(Cl)C(=O)OF + hydrogen chloride (Cl)	-83.4	-80.3	14.1
O=C(O)CC(=O)OS + methane (C) ⇌ propionic acid (CCC(=O)O) + O=COS	21.9	13.4	-2.4
O=C(O)CC(=O)OS + methane (C) ⇌ CCC(=O)OS + formic acid (O=CO)	21.0	12.9	-2.3
O=C(O)CC(=O)OS ⇌ CC(=O)OS + carbon dioxide (O=C=O)	-47.1	-92.8	16.3
O=C(O)CC(=O)OS + chlorine (ClCl) ⇌ O=C(O)C(Cl)C(=O)OS + hydrogen chloride (Cl)	-86.2	-83.1	14.6
C=CC(C(=O)O)C(=O)O ⇌ C=CCC(=O)O + carbon dioxide (O=C=O)	-45.4	-93.4	16.4
C=CC(C(=O)O)C(=O)O + 1,3-butadiene (C=CC=C) ⇌ O=C(O)C(C(=O)O)C1CC=CCC1	-174.3	-111.4	19.5
C=CC(C(=O)O)C(=O)O + methane (C) ⇌ C=CCC(=O)O + acetic acid (CC(=O)O)	-7.4	-21.9	3.8
C=CC(C(=O)O)C(=O)O + hydrogen ([H][H]) ⇌ CCC(C(=O)O)C(=O)O	-137.1	-100.2	17.6
CSC(C(=O)O)C(=O)O + chlorine (ClCl) ⇌ CSC(Cl)(C(=O)O)C(=O)O + hydrogen chloride (Cl)	-91.2	-87.9	15.4
CSC(C(=O)O)C(=O)O + methylamine (CN) ⇌ CNC(=O)C(SC)C(=O)O + water (O)	-45.0	-43.6	7.6
CSC(C(=O)O)C(=O)O + methane (C) ⇌ CSC(C)C(=O)O + formic acid (O=CO)	16.7	6.0	-1.0
CSC(C(=O)O)C(=O)O + methanol (CO) ⇌ COC(=O)C(SC)C(=O)O + water (O)	-24.9	-20.1	3.5
N#CC(C(=O)O)C(=O)O + water (O) ⇌ NC(=O)C(C(=O)O)C(=O)O	-130.6	-75.1	13.2
N#CC(C(=O)O)C(=O)O + methylamine (CN) ⇌ CNC(=O)C(C#N)C(=O)O + water (O)	-59.0	-52.9	9.3
N#CC(C(=O)O)C(=O)O + methane (C) ⇌ acetic acid (CC(=O)O) + N#CCC(=O)O	-22.5	-34.2	6.0
N#CC(C(=O)O)C(=O)O + methanol (CO) ⇌ COC(=O)C(C#N)C(=O)O + water (O)	-26.1	-21.4	3.7